## Calculated isomers (gas phase, 298.15 K)

### C7H14BrPS (±0.8 kJ/mol)

isomer: ΔH relative to the lowest isomer listed (kJ/mol)
CP(C)[C@H]1CSC[C@@H](Br)C1: 0
CP(C)[C@H]1CSC[C@H](Br)C1: 7

### C7H13NO (±0.8 kJ/mol)

CC(=O)C/C=C\CCN: 0
CC(=O)C/C=C/CCN: 1

### C7H8FNO4 (±2 kJ/mol)

O=C(O)C[C@H]1C(=O)NC(=O)[C@@H]1CF: 0
CC(=O)O[C@H]1C(=O)NC(=O)[C@@H]1CF: 50
COC(=O)[C@H]1C(=O)NC(=O)[C@@H]1CF: 57